## Conformers of C=Cc1c[nH]c2cc(CN)ccc12, computed (isolated molecules, atoms numbered as in the SMILES, hydrogens last, ±0.4 kJ/mol)

conformer	shape	relative energy (kJ/mol)
1	C1-C2-C3-C4 179°; C7-C8-C9-N10 -29°; C8-C9-N10-H22 -66°	0.0
2	C1-C2-C3-C4 -176°; C7-C8-C9-N10 94°; C8-C9-N10-H22 59°	0.6
3	C1-C2-C3-C4 179°; C7-C8-C9-N10 131°; C8-C9-N10-H22 -64°	1.7
4	C1-C2-C3-C4 5°; C7-C8-C9-N10 30°; C8-C9-N10-H22 67°	3.7
5	C1-C2-C3-C4 -1°; C7-C8-C9-N10 90°; C8-C9-N10-H22 58°	4.4